Computed bonds broken and formed (gas phase, 298.15 K, bond dissociation enthalpies in kJ/mol, ±2 kJ/mol)

OCCc1cccc(-c2ccccc2)c1 + Cl → OC(Cl)Cc1cccc(-c2ccccc2)c1 + [H][H]
Broken: C-H in OCCc1cccc(-c2ccccc2)c1 398.8, Cl-H in Cl 431.1
Formed: C-Cl in OC(Cl)Cc1cccc(-c2ccccc2)c1 352.7, H-H in [H][H] 435.4
ΔH = 829.9 - 788.1 = 41.8 kJ/mol

OCc1cccc(F)c1 + CCl → CCO + Fc1cccc(Cl)c1
Broken: C-C in OCc1cccc(F)c1 414.9, C-Cl in CCl 349.7
Formed: C-C in CCO 363.9, C-Cl in Fc1cccc(Cl)c1 403.5
ΔH = 764.6 - 767.4 = -2.8 kJ/mol